Geometry, calculated (gas phase, Å, at the energy minimum)

29
C14H12FNO
H -2.14 3.81 -1.19
C 1.11 -2.10 -1.36
C -1.76 2.98 -0.61
H -1.55 -2.83 -0.53
C 2.49 -2.25 -1.42
O -1.97 -0.94 -2.04
C 1.17 -2.28 1.03
C -1.16 3.22 0.63
C -1.39 0.60 -0.35
H 0.55 -1.97 -2.27
C 0.44 -2.11 -0.14
H -0.40 0.04 1.47
C 3.19 -2.41 -0.23
H -0.39 4.67 1.83
C -1.87 1.69 -1.10
H 0.66 -2.29 1.99
F 4.52 -2.56 -0.28
N -1.10 4.51 1.13
C -1.07 -1.95 -0.10
C -0.67 2.14 1.37
H -0.21 2.32 2.33
C -0.79 0.85 0.88
H -1.13 5.25 0.45
H -1.40 -1.86 0.94
H 3.02 -2.25 -2.35
H -2.32 1.49 -2.05
H 3.14 -2.57 1.90
C 2.56 -2.43 1.00
C -1.53 -0.76 -0.92

Structure: Nc1ccc(C(=O)Cc2ccc(F)cc2)cc1